Computed reaction enthalpies from bond strengths (gas phase, 298.15 K, bond dissociation enthalpies in kJ/mol, from a machine-learned potential, ±2 kJ/mol)

COS(=O)(=O)OCN(C)C + N -> CN(C)N + COS(=O)(=O)OC: ΔH 129 kJ/mol
  broken: N-C in COS(=O)(=O)OCN(C)C 365, N-H in N 449
  formed: N-N in CN(C)N 261, C-H in COS(=O)(=O)OC 424